A distorted molecule, calculated positions (Å) and forces (eV/Å, ±0.009). Atoms in the order of the SMILES, hydrogens last

## CC(=O)CCC(O)(O)C(C)=O

Energy above the relaxed shape: 0.451 eV

| atom | x (Å) | y (Å) | z (Å) | Fx (eV/Å) | Fy (eV/Å) | Fz (eV/Å) |
| --- | --- | --- | --- | --- | --- | --- |
| C1 | 1.671 | 1.146 | 2.983 | 0.339 | 0.277 | 0.976 |
| C2 | 0.964 | 1.027 | 1.694 | -0.294 | -0.311 | -0.244 |
| O3 | 0.215 | 1.883 | 1.300 | -0.598 | 1.164 | -0.153 |
| C4 | 1.163 | -0.210 | 0.916 | 2.035 | 0.040 | -1.298 |
| C5 | 0.541 | -0.289 | -0.471 | 3.193 | 0.740 | -0.902 |
| C6 | -0.884 | -0.378 | -0.501 | -4.965 | -1.103 | 0.623 |
| O7 | -1.325 | -1.180 | 0.594 | 0.410 | -0.079 | -0.062 |
| O8 | -1.576 | 0.842 | -0.470 | -0.408 | -0.576 | -1.165 |
| C9 | -1.494 | -1.043 | -1.777 | 0.426 | -0.814 | 0.164 |
| C10 | -1.141 | -0.381 | -3.098 | -1.787 | -0.156 | 0.718 |
| O11 | -2.184 | -2.051 | -1.648 | 0.679 | 1.384 | -0.492 |
| H12 | 1.467 | 2.122 | 3.424 | -0.026 | -0.144 | -0.025 |
| H13 | 1.357 | 0.360 | 3.679 | -0.025 | 0.094 | -0.188 |
| H14 | 2.744 | 1.037 | 2.859 | 0.146 | -0.067 | -0.091 |
| H15 | 0.843 | -1.017 | 1.506 | -0.426 | -1.208 | 0.814 |
| H16 | 2.273 | -0.334 | 0.786 | -0.832 | 0.021 | 0.222 |
| H17 | 0.848 | 0.603 | -1.073 | -0.130 | -0.690 | 0.435 |
| H18 | 0.961 | -1.175 | -0.992 | -0.106 | 0.406 | 0.397 |
| H19 | -2.050 | -1.756 | 0.287 | 0.407 | 0.414 | -0.137 |
| H20 | -1.117 | 1.419 | 0.116 | 0.713 | 0.853 | 0.929 |
| H21 | -0.084 | -0.308 | -3.205 | 0.771 | 0.184 | -0.062 |
| H22 | -1.567 | -1.009 | -3.875 | 0.024 | 0.258 | -0.221 |
| H23 | -1.604 | 0.632 | -3.066 | 0.452 | -0.690 | -0.238 |